**Reaction enthalpies from bond strengths, computed (gas phase, 298.15 K, bond dissociation enthalpies in kJ/mol, machine-learned potential, ±2 kJ/mol)**

CCCC=NCC(C)(C)C + bromine, BrBr -> CC(Br)CC=NCC(C)(C)C + hydrogen bromide, Br; broken C-H in CCCC=NCC(C)(C)C 413.5, Br-Br in bromine, BrBr 192.5; formed C-Br in CC(Br)CC=NCC(C)(C)C 299.1, H-Br in hydrogen bromide, Br 364.7; ΔH 606.0 - 663.8 = -57.8 kJ/mol